Relaxed molecules, computed positions (bohr). Atoms in no particular order

| atom | x (bohr) | y (bohr) | z (bohr) |
| --- | --- | --- | --- |
| C1 | 3.265 | 4.431 | -0.611 |
| O2 | -1.813 | 1.824 | -4.371 |
| H3 | -4.991 | -5.047 | 1.180 |
| H4 | 6.062 | 6.900 | 1.062 |
| C5 | 4.781 | 6.574 | -0.493 |
| H6 | 1.189 | -5.787 | 3.102 |
| H7 | -3.351 | -3.201 | 3.476 |
| C8 | -4.604 | -7.366 | 5.627 |
| O9 | 1.273 | -4.441 | 1.884 |
| C10 | 3.005 | 8.014 | -4.469 |
| H11 | -6.500 | -7.541 | 4.826 |
| C12 | 0.344 | -0.364 | -1.140 |
| H13 | -0.955 | -6.255 | -0.754 |
| H14 | 2.000 | -0.434 | 0.049 |
| C15 | -0.990 | -4.587 | 0.479 |
| C16 | 1.609 | 4.067 | -2.631 |
| C17 | -3.228 | -4.869 | 2.252 |
| O18 | -2.782 | -7.060 | 3.705 |
| F19 | 6.084 | 10.382 | -2.337 |
| H20 | -4.137 | -9.085 | 6.644 |
| C21 | -1.279 | -2.293 | -1.126 |
| C22 | -0.102 | 1.833 | -2.829 |
| C23 | 4.622 | 8.316 | -2.432 |
| H24 | 0.187 | 5.579 | -6.087 |
| H25 | 2.950 | 9.431 | -5.936 |
| H26 | 3.370 | 3.074 | 0.907 |
| H27 | -2.919 | -2.212 | -2.353 |
| H28 | -4.577 | -5.766 | 6.932 |
| C29 | 1.490 | 5.881 | -4.547 |

Bonds of each atom but hydrogen, with their lengths:
C1: C5 2.628, C16 2.637, H26 2.039
O2: C22 2.303
C5: C1 2.628, H4 2.041, C23 2.611
C8: H11 2.066, O18 2.666, H20 2.051, H28 2.065
O9: H6 1.817, C15 2.668
C10: C23 2.618, H25 2.040, C29 2.617
C12: H14 2.040, C21 2.521, C22 2.807
C15: O9 2.668, H13 2.075, C17 2.869, C21 2.815
C16: C1 2.637, C22 2.821, C29 2.641
C17: H3 2.071, H7 2.073, C15 2.869, O18 2.667
O18: C8 2.666, C17 2.667
F19: C23 2.533
C21: C12 2.521, C15 2.815, H27 2.050
C22: O2 2.303, C12 2.807, C16 2.821
C23: C5 2.611, C10 2.618, F19 2.533
C29: C10 2.617, C16 2.641, H24 2.040

Double bonds: O2=C22, C12=C21
Aromatic bonds: C1:C5, C1:C16, C5:C23, C10:C23, C10:C29, C16:C29

C15 [C@H]: H13, O9, C21 anticlockwise seen from C17
C21=C12 E: C15 and C22 on opposite sides

SMILES: COC[C@H](O)/C=C/C(=O)c1ccc(F)cc1

Atoms in the order of the SMILES: C8, O18, C17, C15, O9, C21, C12, C22, O2, C16, C1, C5, C23, F19, C10, C29

---

| atom | x (bohr) | y (bohr) | z (bohr) |
| --- | --- | --- | --- |
| O1 | 3.485 | -2.273 | -4.572 |
| H2 | -3.873 | 4.836 | 5.245 |
| N3 | -2.496 | 3.577 | 4.870 |
| H4 | -0.377 | -5.385 | -1.736 |
| H5 | -1.960 | -2.505 | -2.194 |
| H6 | 4.670 | -0.850 | -0.176 |
| H7 | 2.242 | 2.916 | -1.692 |
| C8 | 1.419 | 1.568 | -0.384 |
| H9 | -0.800 | 4.275 | 5.384 |
| C10 | -2.545 | 2.717 | 2.356 |
| H11 | -0.868 | -4.266 | -4.866 |
| C12 | 2.626 | -1.021 | -0.331 |
| H13 | -4.420 | 2.375 | 1.610 |
| C14 | -0.562 | 2.195 | 0.963 |
| C15 | 2.037 | -2.357 | -2.802 |
| C16 | -0.462 | -3.710 | -2.933 |
| H17 | 1.886 | -2.092 | 1.262 |

Bonds of each atom but hydrogen, with their lengths:
O1: C15 2.288
N3: H2 1.903, H9 1.905, C10 2.657
C8: H7 2.051, C12 2.857, C14 2.476
C10: N3 2.657, H13 2.047, C14 2.479
C12: H6 2.057, C8 2.857, C15 2.870, H17 2.057
C14: C8 2.476, C10 2.479
C15: O1 2.288, C12 2.870, C16 2.845
C16: H4 2.060, H5 2.060, H11 2.052, C15 2.845

Double bonds: O1=C15, C8=C14, C10=C14

SMILES: CC(=O)CC=C=CN

Atoms in the order of the SMILES: C16, C15, O1, C12, C8, C14, C10, N3